Calculated effects of one substituent (isolated molecules, 298.15 K, ±1.9 kJ/mol)

**Bond dissociation enthalpy**

substituent: molecule; product; bond dissociation enthalpy (kJ/mol)
- H: CCCN; [CH3] + [CH2]CN; 375.2
- 4-(trifluoromethyl)phenyl: NCCCc1ccc(C(F)(F)F)cc1; [CH2]CN + [CH2]c1ccc(C(F)(F)F)cc1; 328.7
- 4-chlorophenyl: NCCCc1ccc(Cl)cc1; [CH2]CN + [CH2]c1ccc(Cl)cc1; 326.5
- methyl: CCCCN; [CH2]C + [CH2]CN; 370.7
- benzyl: NCCCCc1ccccc1; [CH2]CN + [CH2]Cc1ccccc1; 375.4
- 2-oxopropyl: CC(=O)CCCCN; [CH2]CC(C)=O + [CH2]CN; 375.3
- nitro: NCCC[N+](=O)[O-]; [CH2]CN + [CH2][N+](=O)[O-]; 385.6
- aminomethyl: NCCCCN; [CH2]CN + [CH2]CN; 372.4

substituent: molecule; product; bond dissociation enthalpy (kJ/mol)
- methylsulfonyl: CSC(=O)CS(C)(=O)=O; C[S] + CS(=O)(=O)C[C]=O; 322.5
- 2-thienyl: CSC(=O)Cc1cccs1; C[S] + O=[C]Cc1cccs1; 315.0
- methoxycarbonyl: COC(=O)CC(=O)SC; COC(=O)C[C]=O + C[S]; 313.7
- isopropenyl: C=C(C)CC(=O)SC; C=C(C)C[C]=O + C[S]; 313.5
- methoxymethyl: COCCC(=O)SC; COCC[C]=O + C[S]; 316.1
- formyl: CSC(=O)CC=O; C[S] + O=[C]CC=O; 316.8
- ethyl: CCCC(=O)SC; CCC[C]=O + C[S]; 314.4
- 4-nitrophenyl: CSC(=O)Cc1ccc([N+](=O)[O-])cc1; C[S] + O=[C]Cc1ccc([N+](=O)[O-])cc1; 317.4

**Proton affinity**

substituent: molecule; product; proton affinity (kJ/mol)
- fluoro: O=C(O)N(F)CCO; OCCN(F)C(O)=[OH+]; 853.7
- carboxymethyl: O=C(O)CN(CCO)C(=O)O; O=C(O)CN(CCO)C(O)=[OH+]; 897.4
- H: O=C(O)NCCO; OCCNC(O)=[OH+]; 892.2
- cyclopropyl: O=C(O)N(CCO)C1CC1; OCCN(C(O)=[OH+])C1CC1; 913.9
- ethyl: CCN(CCO)C(=O)O; CCN(CCO)C(O)=[OH+]; 914.2
- ethynyl: C#CN(CCO)C(=O)O; C#CN(CCO)C(O)=[OH+]; 873.4